## Heats of reaction (computed, isolated molecules, 298.15 K, machine-learned potential, ±0.03 eV)

reaction: type; reaction enthalpy (eV)
COC(=O)CCc1cccc(C=O)c1 + C (methane) = CCc1cccc(C=O)c1 + COC(C)=O (methyl acetate): exchange of groups with methane; 0.144
COC(=O)CCc1cccc(C=O)c1 + C (methane) = CCCc1cccc(C=O)c1 + COC=O (methyl formate): exchange of groups with methane; 0.437
COC(=O)CCc1cccc(C=O)c1 + O (water) = CO (methanol) + O=Cc1cccc(CCC(=O)O)c1: hydrolysis of the C(=O)-O bond; 0.219
COC(=O)CCc1cccc(C=O)c1 + O[N+](=O)[O-] (nitric acid) = COC(=O)CCc1cc(C=O)ccc1[N+](=O)[O-] + O (water): nitration of the aromatic ring with nitric acid; -1.162
COC(=O)CCc1cccc(C=O)c1 + OO (hydrogen peroxide) = COC(=O)CCc1cccc(C(=O)O)c1 + O (water): oxidation of the C(=O)-H group with hydrogen peroxide; -3.778
COC(=O)CCc1cccc(C=O)c1 + O (water) = COC(=O)CCc1cccc(C(O)O)c1: hydration of the carbonyl group; -0.129
COC(=O)CCc1cccc(C=O)c1 + CN (methylamine) = CN=Cc1cccc(CCC(=O)OC)c1 + O (water): imine formation with methylamine; -0.207
COC(=O)CCc1cccc(C=O)c1 + O[N+](=O)[O-] (nitric acid) = COC(=O)CCc1cc(C=O)cc([N+](=O)[O-])c1 + O (water): nitration of the aromatic ring with nitric acid; -1.273
C=CCCCCCC=O + BrBr (bromine) = O=CCCCCCC(Br)CBr: addition of bromine to the C=C bond; -1.289
C=CCCCCCC=O + C=CC=C (1,3-butadiene) = O=CCCCCCC1CC=CCC1: Diels-Alder reaction with 1,3-butadiene; -1.678
C=CCCCCCC=O + CO (methanol) = C=CCCCCCC(O)OC: addition of methanol to the carbonyl group; -0.506
C=CCCCCCC=O + CN (methylamine) = C=CCCCCCC=NC + O (water): imine formation with methylamine; -0.187
C=CCCCCCC=O + ClCl (chlorine) = C=CCCC(Cl)CCC=O + Cl (hydrogen chloride): chlorination of a saturated carbon; -1.395
C=CCCCCCC=O + [H][H] (hydrogen) = C=CCCCCCCO: hydrogenation of the C=O bond; -0.724
C=CCCCCCC=O + O (water) = O=CCCCCCCCO: addition of water to the C=C bond; -0.329
C=CCCCCCC=O + ClCl (chlorine) = C=CCCCCC(Cl)C=O + Cl (hydrogen chloride): chlorination of a saturated carbon; -1.234
CCCNCCc1ccccc1 + O[N+](=O)[O-] (nitric acid) = CCCNCCc1ccccc1[N+](=O)[O-] + O (water): nitration of the aromatic ring with nitric acid; -1.246
CCCNCCc1ccccc1 + ClCl (chlorine) = CCCNCCc1ccc(Cl)cc1 + Cl (hydrogen chloride): chlorination of the aromatic ring; -1.274
CCCNCCc1ccccc1 + ClCl (chlorine) = ClCCCNCCc1ccccc1 + Cl (hydrogen chloride): chlorination of a saturated carbon; -1.283
CCCNCCc1ccccc1 + ClCl (chlorine) = CCCNCC(Cl)c1ccccc1 + Cl (hydrogen chloride): chlorination of a saturated carbon; -1.303
CCCNCCc1ccccc1 + O[N+](=O)[O-] (nitric acid) = CCCNCCc1cccc([N+](=O)[O-])c1 + O (water): nitration of the aromatic ring with nitric acid; -1.316
CCCNCCc1ccccc1 + C (methane) = CC (ethane) + CCNCCc1ccccc1: exchange of groups with methane; 0.146
CCCNCCc1ccccc1 + C (methane) = CCC (propane) + CNCCc1ccccc1: exchange of groups with methane; 0.194
CCCNCCc1ccccc1 + ClCl (chlorine) = CCCNCCc1cccc(Cl)c1 + Cl (hydrogen chloride): chlorination of the aromatic ring; -1.287
CC(C)(C)CNC(=O)NCC(=O)O = CNC(=O)NCC(C)(C)C + O=C=O (carbon dioxide): loss of carbon dioxide; -0.225
CC(C)(C)CNC(=O)NCC(=O)O + CN (methylamine) = CNC(=O)CNC(=O)NCC(C)(C)C + O (water): condensation of the acid with methylamine; -0.381
CC(C)(C)CNC(=O)NCC(=O)O + O (water) = CC(C)(C)CNC(=O)O + NCC(=O)O (glycine): hydrolysis of the C(=O)-N bond; 0.113
CC(C)(C)CNC(=O)NCC(=O)O + ClCl (chlorine) = CC(C)(C)CNC(=O)NC(Cl)C(=O)O + Cl (hydrogen chloride): chlorination of a saturated carbon; -1.213
CC(C)(C)CNC(=O)NCC(=O)O + C (methane) = CC(=O)O (acetic acid) + CNC(=O)NCC(C)(C)C: exchange of groups with methane; 0.169
CC(C)(C)CNC(=O)NCC(=O)O + C (methane) = CC(C)C (isobutane) + CCNC(=O)NCC(=O)O: exchange of groups with methane; 0.239
CC(C)(C)CNC(=O)NCC(=O)O + CO (methanol) = COC(=O)CNC(=O)NCC(C)(C)C + O (water): esterification with methanol; -0.228
CC(C)(C)CNC(=O)NCC(=O)O + ClCl (chlorine) = CC(C)(C)C(Cl)NC(=O)NCC(=O)O + Cl (hydrogen chloride): chlorination of a saturated carbon; -1.360